# Conformers, calculated (gas phase, atoms numbered as in the SMILES, hydrogens last, ±0.004 eV)

## CC#C[C@H](CC(C)C)OC(C)=O

conformer	shape	energy above the lowest (eV)
1	C3-C4-C5-C6 61°; C4-C5-C6-C7 61°; C3-C4-O9-C10 -152°; C4-O9-C10-C11 -180°	0.000
2	C3-C4-C5-C6 -179°; C4-C5-C6-C7 -58°; C3-C4-O9-C10 -90°; C4-O9-C10-C11 178°	0.003
3	C3-C4-C5-C6 59°; C4-C5-C6-C7 -178°; C3-C4-O9-C10 -80°; C4-O9-C10-C11 178°	0.004
4	C3-C4-C5-C6 -47°; C4-C5-C6-C7 173°; C3-C4-O9-C10 -81°; C4-O9-C10-C11 177°	0.053
5	C3-C4-C5-C6 159°; C4-C5-C6-C7 60°; C3-C4-O9-C10 -84°; C4-O9-C10-C11 178°	0.062

## CC#C[C@H](CCC)OC(C)=O

conformer	shape	energy above the lowest (eV)
1	C3-C4-C5-C6 65°; C4-C5-C6-C7 180°; C3-C4-O8-C9 -153°; C4-O8-C9-C10 -180°	0.000
2	C3-C4-C5-C6 176°; C4-C5-C6-C7 -179°; C3-C4-O8-C9 -82°; C4-O8-C9-C10 178°	0.006
3	C3-C4-C5-C6 -60°; C4-C5-C6-C7 178°; C3-C4-O8-C9 -153°; C4-O8-C9-C10 180°	0.012
4	C3-C4-C5-C6 -59°; C4-C5-C6-C7 178°; C3-C4-O8-C9 -80°; C4-O8-C9-C10 177°	0.013
5	C3-C4-C5-C6 -180°; C4-C5-C6-C7 -59°; C3-C4-O8-C9 -86°; C4-O8-C9-C10 177°	0.016

## CC#C[C@H](CCF)OC(C)=O

conformer	shape	energy above the lowest (eV)
1	C3-C4-C5-C6 177°; C4-C5-C6-F7 -63°; C3-C4-O8-C9 -79°; C4-O8-C9-C10 178°	0.000
2	C3-C4-C5-C6 61°; C4-C5-C6-F7 63°; C3-C4-O8-C9 -153°; C4-O8-C9-C10 179°	0.019
3	C3-C4-C5-C6 -60°; C4-C5-C6-F7 179°; C3-C4-O8-C9 -81°; C4-O8-C9-C10 177°	0.028
4	C3-C4-C5-C6 178°; C4-C5-C6-F7 75°; C3-C4-O8-C9 -143°; C4-O8-C9-C10 -175°	0.030
5	C3-C4-C5-C6 -66°; C4-C5-C6-F7 -78°; C3-C4-O8-C9 -163°; C4-O8-C9-C10 -175°	0.035

## CC#C[C@H](CCN)OC(C)=O

conformer	shape	energy above the lowest (eV)
1	C3-C4-C5-C6 66°; C4-C5-C6-N7 59°; C5-C6-N7-H20 -179°; C3-C4-O8-C9 -155°; C4-O8-C9-C10 179°	0.000
2	C3-C4-C5-C6 -54°; C4-C5-C6-N7 -69°; C5-C6-N7-H20 69°; C3-C4-O8-C9 -158°; C4-O8-C9-C10 -173°	0.005
3	C3-C4-C5-C6 65°; C4-C5-C6-N7 63°; C5-C6-N7-H20 72°; C3-C4-O8-C9 -79°; C4-O8-C9-C10 178°	0.012
4	C3-C4-C5-C6 65°; C4-C5-C6-N7 180°; C5-C6-N7-H20 -67°; C3-C4-O8-C9 -153°; C4-O8-C9-C10 -180°	0.025
5	C3-C4-C5-C6 -60°; C4-C5-C6-N7 179°; C5-C6-N7-H20 58°; C3-C4-O8-C9 -153°; C4-O8-C9-C10 179°	0.035